Calculated dissociation curves (gas phase, molecules kept rigid in the shapes that they have in contact, zero with the same shapes far apart, from a machine-learned potential, ±0.1 kcal/mol)

O=c1cccc[nH]1 (2-pyridone) and FF (fluorine), O···F:

| distance (Å) | energy (kcal/mol) |
| --- | --- |
| 2.12 | -0.4 |
| 2.32 | -2.2 |
| 2.52 | -2.5 |
| 2.72 | -2.4 |
| 2.92 | -2.0 |
| 3.22 | -1.5 |
| 3.52 | -1.0 |
| 4.02 | -0.5 |
| 4.52 | -0.3 |
| 5.52 | 0.0 |
| 6.52 | 0.0 |
| 8.52 | 0.0 |

ClC(Cl)Cl (chloroform) and Oc1ccccn1 (2-hydroxypyridine), H···N:

| distance (Å) | energy (kcal/mol) |
| --- | --- |
| 1.77 | -2.1 |
| 1.97 | -4.7 |
| 2.17 | -5.2 |
| 2.37 | -4.9 |
| 2.57 | -4.2 |
| 2.87 | -3.2 |
| 3.17 | -2.3 |
| 3.67 | -1.3 |
| 4.17 | -0.8 |
| 5.17 | -0.3 |
| 6.17 | -0.1 |
| 8.17 | 0.0 |

CCC[P@@H]S and C#N (hydrogen cyanide), S···C:

| distance (Å) | energy (kcal/mol) |
| --- | --- |
| 3.04 | -2.2 |
| 3.24 | -3.4 |
| 3.44 | -3.7 |
| 3.64 | -3.5 |
| 3.84 | -3.2 |
| 4.14 | -2.6 |
| 4.44 | -2.0 |
| 4.94 | -1.3 |
| 5.44 | -0.9 |
| 6.44 | -0.4 |
| 7.44 | -0.2 |
| 9.44 | -0.1 |

FC/C=C/C[SiH3] and COC=O (methyl formate), Si···O:

| distance (Å) | energy (kcal/mol) |
| --- | --- |
| 3.29 | -4.4 |
| 3.49 | -5.3 |
| 3.69 | -5.6 |
| 3.89 | -5.4 |
| 4.09 | -5.1 |
| 4.39 | -4.4 |
| 4.69 | -3.8 |
| 5.19 | -2.8 |
| 5.69 | -2.0 |
| 6.69 | -1.0 |
| 7.69 | -0.5 |
| 9.69 | -0.2 |